Enthalpies of isomers of C11H12N4O3S, calculated (gas phase, 298.15 K, from a machine-learned potential, ±0.8 kcal/mol)

isomer: enthalpy above the lowest of these (kcal/mol)
O=S(=O)(Nc1ccncc1)[C@@H]1CNCc2ncoc21: 0.0
CCOc1ccc(NC(=O)c2cnnn2C(C)=O)s1: 8.7
O=C(O)CCOc1cnsc1NCc1cccnn1: 9.7
CC(=O)Nc1cccc(O[C@@H](N)c2cnon2)c1S: 27.0
Nc1ccc(Cc2onc([C@@H](O)S)c2/C=N/O)cn1: 40.5
CCc1cnnc(S(=O)(=O)c2ccc(OC)nn2)c1: 50.4